## Calculated reaction enthalpies from bond strengths (isolated molecules, 298.15 K, bond dissociation enthalpies in kJ/mol, ±1.8 kJ/mol)

CO[SiH2]OCF + N -> NF + CO[SiH2]OC
Broken: F-C in CO[SiH2]OCF 485.8, N-H in N 448.6
Formed: F-N in NF 291.8, C-H in CO[SiH2]OC 405.1
ΔH = 934.4 - 696.9 = 237.5 kJ/mol